Conformers of C1CC[C@H]2CCCN[C@@]23CC[C@H]3OC1, computed (gas phase, atoms numbered as in the SMILES, hydrogens last, ±0.1 kcal/mol):

conformer: shape | ΔE (kcal/mol)
1: C3 on C4 equatorial; C10 on C9 axial; C12 on C9 equatorial | 0.00
2: C3 on C4 equatorial; C10 on C9 axial; C12 on C9 equatorial | 3.67